Computed conformers of NC(=O)[C@@H]1C[C@@H](Cl)CCC1=O (isolated molecules, atoms numbered as in the SMILES, hydrogens last, ±0.1 kcal/mol)

| conformer | shape | ΔE (kcal/mol) |
| --- | --- | --- |
| 1 | H12-N1-C2-O3 168°; N1-C2-C4-C5 143°; hydrogen bond N1-H···O11 1.92 Å | 0.00 |
| 2 | H12-N1-C2-O3 175°; N1-C2-C4-C5 -176° | 0.41 |
| 3 | H12-N1-C2-O3 169°; N1-C2-C4-C5 -179°; hydrogen bond N1-H···O11 2.22 Å | 1.69 |
| 4 | H12-N1-C2-O3 161°; N1-C2-C4-C5 175°; hydrogen bond N1-H···O11 2.02 Å | 3.34 |